Bond strengths (calculated, gas phase, 298.15 K, from a machine-learned potential, ±0.6 kcal/mol)

**CN(C)COc1cccc(C2CC2)c1**

{"bond": "C-N", "radicals_formed": "[CH3] (methyl radical) + C[N]COc1cccc(C2CC2)c1", "bond_dissociation_enthalpy_kcal_per_mol": 81.3}
{"bond": "C-N", "radicals_formed": "C[N]C + [CH2]Oc1cccc(C2CC2)c1", "bond_dissociation_enthalpy_kcal_per_mol": 80.7}
{"bond": "C-O", "radicals_formed": "[CH2]N(C)C + [O]c1cccc(C2CC2)c1", "bond_dissociation_enthalpy_kcal_per_mol": 61.6}
{"bond": "C-O", "radicals_formed": "CN(C)C[O] + [c]1cccc(C2CC2)c1", "bond_dissociation_enthalpy_kcal_per_mol": 100.2}
{"bond": "C-C", "radicals_formed": "CN(C)COc1c[c]ccc1 + [CH]1CC1", "bond_dissociation_enthalpy_kcal_per_mol": 111.3}
{"bond": "C-H", "radicals_formed": "[CH2]N(C)COc1cccc(C2CC2)c1 + [H] (hydrogen atom)", "bond_dissociation_enthalpy_kcal_per_mol": 94.0}
{"bond": "C-H", "radicals_formed": "CN(C)[CH]Oc1cccc(C2CC2)c1 + [H] (hydrogen atom)", "bond_dissociation_enthalpy_kcal_per_mol": 94.1}
{"bond": "C-H", "radicals_formed": "CN(C)COc1[c]ccc(C2CC2)c1 + [H] (hydrogen atom)", "bond_dissociation_enthalpy_kcal_per_mol": 112.4}
{"bond": "C-H", "radicals_formed": "CN(C)COc1c[c]cc(C2CC2)c1 + [H] (hydrogen atom)", "bond_dissociation_enthalpy_kcal_per_mol": 111.3}
{"bond": "C-H", "radicals_formed": "CN(C)COc1cc[c]c(C2CC2)c1 + [H] (hydrogen atom)", "bond_dissociation_enthalpy_kcal_per_mol": 112.8}
{"bond": "C-H", "radicals_formed": "CN(C)COc1cccc([C]2CC2)c1 + [H] (hydrogen atom)", "bond_dissociation_enthalpy_kcal_per_mol": 96.5}
{"bond": "C-H", "radicals_formed": "CN(C)COc1cccc(C2[CH]C2)c1 + [H] (hydrogen atom)", "bond_dissociation_enthalpy_kcal_per_mol": 107.3}
{"bond": "C-H", "radicals_formed": "CN(C)COc1[c]c(C2CC2)ccc1 + [H] (hydrogen atom)", "bond_dissociation_enthalpy_kcal_per_mol": 111.5}

**CC(C)(C)CC(=N)C1CC1**

{"bond": "C-C", "radicals_formed": "[CH3] (methyl radical) + C[C](C)CC(=N)C1CC1", "bond_dissociation_enthalpy_kcal_per_mol": 86.4}
{"bond": "C-C", "radicals_formed": "C[C](C)C (tert-butyl radical) + [CH2]C(=N)C1CC1", "bond_dissociation_enthalpy_kcal_per_mol": 77.0}
{"bond": "C-C", "radicals_formed": "[CH2]C(C)(C)C + N=[C]C1CC1", "bond_dissociation_enthalpy_kcal_per_mol": 88.2}
{"bond": "C-C", "radicals_formed": "CC(C)(C)C[C]=N + [CH]1CC1", "bond_dissociation_enthalpy_kcal_per_mol": 98.1}
{"bond": "C-H", "radicals_formed": "[CH2]C(C)(C)CC(=N)C1CC1 + [H] (hydrogen atom)", "bond_dissociation_enthalpy_kcal_per_mol": 102.3}
{"bond": "C-H", "radicals_formed": "CC(C)(C)[CH]C(=N)C1CC1 + [H] (hydrogen atom)", "bond_dissociation_enthalpy_kcal_per_mol": 94.0}
{"bond": "N-H", "radicals_formed": "CC(C)(C)CC(=[N])C1CC1 + [H] (hydrogen atom)", "bond_dissociation_enthalpy_kcal_per_mol": 91.9}
{"bond": "C-H", "radicals_formed": "CC(C)(C)CC(=N)[C]1CC1 + [H] (hydrogen atom)", "bond_dissociation_enthalpy_kcal_per_mol": 100.4}
{"bond": "C-H", "radicals_formed": "CC(C)(C)CC(=N)C1[CH]C1 + [H] (hydrogen atom)", "bond_dissociation_enthalpy_kcal_per_mol": 109.0}

**CSC1CCCC(c2ccccc2)C1**

{"bond": "C-S", "radicals_formed": "[CH3] (methyl radical) + [S]C1CCCC(c2ccccc2)C1", "bond_dissociation_enthalpy_kcal_per_mol": 73.8}
{"bond": "C-S", "radicals_formed": "C[S] + [CH]1CCCC(c2ccccc2)C1", "bond_dissociation_enthalpy_kcal_per_mol": 72.8}
{"bond": "C-C", "radicals_formed": "CSC1C[CH]CCC1 + [c]1ccccc1 (phenyl radical)", "bond_dissociation_enthalpy_kcal_per_mol": 102.0}
{"bond": "C-H", "radicals_formed": "[CH2]SC1CCCC(c2ccccc2)C1 + [H] (hydrogen atom)", "bond_dissociation_enthalpy_kcal_per_mol": 93.4}
{"bond": "C-H", "radicals_formed": "CS[C]1CCCC(c2ccccc2)C1 + [H] (hydrogen atom)", "bond_dissociation_enthalpy_kcal_per_mol": 92.5}
{"bond": "C-H", "radicals_formed": "CSC1[CH]CCC(c2ccccc2)C1 + [H] (hydrogen atom)", "bond_dissociation_enthalpy_kcal_per_mol": 98.3}
{"bond": "C-H", "radicals_formed": "CSC1C[CH]CC(c2ccccc2)C1 + [H] (hydrogen atom)", "bond_dissociation_enthalpy_kcal_per_mol": 98.9}
{"bond": "C-H", "radicals_formed": "CSC1CC[CH]C(c2ccccc2)C1 + [H] (hydrogen atom)", "bond_dissociation_enthalpy_kcal_per_mol": 99.2}
{"bond": "C-H", "radicals_formed": "CSC1CCC[C](c2ccccc2)C1 + [H] (hydrogen atom)", "bond_dissociation_enthalpy_kcal_per_mol": 88.2}
{"bond": "C-H", "radicals_formed": "CSC1CCCC(c2[c]cccc2)C1 + [H] (hydrogen atom)", "bond_dissociation_enthalpy_kcal_per_mol": 112.0}
{"bond": "C-H", "radicals_formed": "CSC1CCCC(c2c[c]ccc2)C1 + [H] (hydrogen atom)", "bond_dissociation_enthalpy_kcal_per_mol": 112.4}
{"bond": "C-H", "radicals_formed": "CSC1CCCC(c2cc[c]cc2)C1 + [H] (hydrogen atom)", "bond_dissociation_enthalpy_kcal_per_mol": 112.9}
{"bond": "C-H", "radicals_formed": "CSC1[CH]C(c2ccccc2)CCC1 + [H] (hydrogen atom)", "bond_dissociation_enthalpy_kcal_per_mol": 99.8}

**COc1cscc1Cc1ccccc1**

{"bond": "C-O", "radicals_formed": "[CH3] (methyl radical) + [O]c1cscc1Cc1ccccc1", "bond_dissociation_enthalpy_kcal_per_mol": 60.5}
{"bond": "C-O", "radicals_formed": "C[O] (methoxy radical) + [c]1cscc1Cc1ccccc1", "bond_dissociation_enthalpy_kcal_per_mol": 103.4}
{"bond": "C-C", "radicals_formed": "COc1[c]csc1 + [CH2]c1ccccc1 (benzyl radical)", "bond_dissociation_enthalpy_kcal_per_mol": 95.9}
{"bond": "C-C", "radicals_formed": "[CH2]c1cscc1OC + [c]1ccccc1 (phenyl radical)", "bond_dissociation_enthalpy_kcal_per_mol": 91.3}
{"bond": "C-H", "radicals_formed": "[CH2]Oc1cscc1Cc1ccccc1 + [H] (hydrogen atom)", "bond_dissociation_enthalpy_kcal_per_mol": 98.9}
{"bond": "C-H", "radicals_formed": "COc1[c]scc1Cc1ccccc1 + [H] (hydrogen atom)", "bond_dissociation_enthalpy_kcal_per_mol": 118.1}
{"bond": "C-H", "radicals_formed": "COc1cs[c]c1Cc1ccccc1 + [H] (hydrogen atom)", "bond_dissociation_enthalpy_kcal_per_mol": 118.2}
{"bond": "C-H", "radicals_formed": "COc1cscc1[CH]c1ccccc1 + [H] (hydrogen atom)", "bond_dissociation_enthalpy_kcal_per_mol": 82.5}
{"bond": "C-H", "radicals_formed": "COc1cscc1Cc1[c]cccc1 + [H] (hydrogen atom)", "bond_dissociation_enthalpy_kcal_per_mol": 112.8}
{"bond": "C-H", "radicals_formed": "COc1cscc1Cc1c[c]ccc1 + [H] (hydrogen atom)", "bond_dissociation_enthalpy_kcal_per_mol": 112.5}
{"bond": "C-H", "radicals_formed": "COc1cscc1Cc1cc[c]cc1 + [H] (hydrogen atom)", "bond_dissociation_enthalpy_kcal_per_mol": 112.8}

**COC(=O)CC=Cc1cccc(CO)c1**

{"bond": "C-O", "radicals_formed": "[CH3] (methyl radical) + [O]C(=O)CC=Cc1cccc(CO)c1", "bond_dissociation_enthalpy_kcal_per_mol": 88.6}
{"bond": "C-O", "radicals_formed": "C[O] (methoxy radical) + O=[C]CC=Cc1cccc(CO)c1", "bond_dissociation_enthalpy_kcal_per_mol": 100.9}
{"bond": "C-C", "radicals_formed": "CO[C]=O + [CH2]C=Cc1cccc(CO)c1", "bond_dissociation_enthalpy_kcal_per_mol": 75.1}
{"bond": "C-C", "radicals_formed": "[CH2]C(=O)OC + [CH]=Cc1cccc(CO)c1", "bond_dissociation_enthalpy_kcal_per_mol": 98.8}
{"bond": "C-C", "radicals_formed": "[CH]=CCC(=O)OC + OCc1c[c]ccc1", "bond_dissociation_enthalpy_kcal_per_mol": 117.6}
{"bond": "C-C", "radicals_formed": "COC(=O)CC=Cc1c[c]ccc1 + [CH2]O", "bond_dissociation_enthalpy_kcal_per_mol": 99.9}
{"bond": "C-O", "radicals_formed": "[CH2]c1cccc(C=CCC(=O)OC)c1 + [OH] (hydroxyl radical)", "bond_dissociation_enthalpy_kcal_per_mol": 82.1}
{"bond": "C-H", "radicals_formed": "[CH2]OC(=O)CC=Cc1cccc(CO)c1 + [H] (hydrogen atom)", "bond_dissociation_enthalpy_kcal_per_mol": 100.4}
{"bond": "C-H", "radicals_formed": "COC(=O)[CH]C=Cc1cccc(CO)c1 + [H] (hydrogen atom)", "bond_dissociation_enthalpy_kcal_per_mol": 77.7}
{"bond": "C-H", "radicals_formed": "COC(=O)C[C]=Cc1cccc(CO)c1 + [H] (hydrogen atom)", "bond_dissociation_enthalpy_kcal_per_mol": 107.7}
{"bond": "C-H", "radicals_formed": "COC(=O)CC=[C]c1cccc(CO)c1 + [H] (hydrogen atom)", "bond_dissociation_enthalpy_kcal_per_mol": 103.4}
{"bond": "C-H", "radicals_formed": "COC(=O)CC=Cc1[c]ccc(CO)c1 + [H] (hydrogen atom)", "bond_dissociation_enthalpy_kcal_per_mol": 113.1}
{"bond": "C-H", "radicals_formed": "COC(=O)CC=Cc1c[c]cc(CO)c1 + [H] (hydrogen atom)", "bond_dissociation_enthalpy_kcal_per_mol": 112.5}
{"bond": "C-H", "radicals_formed": "COC(=O)CC=Cc1cc[c]c(CO)c1 + [H] (hydrogen atom)", "bond_dissociation_enthalpy_kcal_per_mol": 113.0}
{"bond": "C-H", "radicals_formed": "COC(=O)CC=Cc1cccc([CH]O)c1 + [H] (hydrogen atom)", "bond_dissociation_enthalpy_kcal_per_mol": 83.3}
{"bond": "O-H", "radicals_formed": "COC(=O)CC=Cc1cccc(C[O])c1 + [H] (hydrogen atom)", "bond_dissociation_enthalpy_kcal_per_mol": 105.9}
{"bond": "C-H", "radicals_formed": "COC(=O)CC=Cc1[c]c(CO)ccc1 + [H] (hydrogen atom)", "bond_dissociation_enthalpy_kcal_per_mol": 110.6}

**COc1cccc2ccc(N)cc12**

{"bond": "C-O", "radicals_formed": "[CH3] (methyl radical) + Nc1ccc2cccc([O])c2c1", "bond_dissociation_enthalpy_kcal_per_mol": 57.3}
{"bond": "C-O", "radicals_formed": "C[O] (methoxy radical) + Nc1ccc2ccc[c]c2c1", "bond_dissociation_enthalpy_kcal_per_mol": 102.4}
{"bond": "C-N", "radicals_formed": "COc1cccc2cc[c]cc12 + [NH2] (amino radical)", "bond_dissociation_enthalpy_kcal_per_mol": 104.3}
{"bond": "C-H", "radicals_formed": "[CH2]Oc1cccc2ccc(N)cc12 + [H] (hydrogen atom)", "bond_dissociation_enthalpy_kcal_per_mol": 97.7}
{"bond": "C-H", "radicals_formed": "COc1[c]ccc2ccc(N)cc12 + [H] (hydrogen atom)", "bond_dissociation_enthalpy_kcal_per_mol": 112.7}
{"bond": "C-H", "radicals_formed": "COc1c[c]cc2ccc(N)cc12 + [H] (hydrogen atom)", "bond_dissociation_enthalpy_kcal_per_mol": 112.7}
{"bond": "C-H", "radicals_formed": "COc1cc[c]c2ccc(N)cc12 + [H] (hydrogen atom)", "bond_dissociation_enthalpy_kcal_per_mol": 113.7}
{"bond": "C-H", "radicals_formed": "COc1cccc2[c]cc(N)cc12 + [H] (hydrogen atom)", "bond_dissociation_enthalpy_kcal_per_mol": 113.1}
{"bond": "C-H", "radicals_formed": "COc1cccc2c[c]c(N)cc12 + [H] (hydrogen atom)", "bond_dissociation_enthalpy_kcal_per_mol": 113.1}
{"bond": "N-H", "radicals_formed": "COc1cccc2ccc([NH])cc12 + [H] (hydrogen atom)", "bond_dissociation_enthalpy_kcal_per_mol": 88.9}
{"bond": "C-H", "radicals_formed": "COc1cccc2ccc(N)[c]c12 + [H] (hydrogen atom)", "bond_dissociation_enthalpy_kcal_per_mol": 114.6}